Calculated conformers (gas phase, atoms numbered as in the SMILES, hydrogens last, ±0.4 kJ/mol)

O=C[C@@H](/C=C\[N+](=O)[O-])CCl

conformer: shape | energy above the lowest (kJ/mol)
1: O1-C2-C3-C4 9°; C2-C3-C4-C5 -153°; C4-C5-N6-O7 -11°; C2-C3-C9-Cl10 -63° | 0.00
2: O1-C2-C3-C4 -120°; C2-C3-C4-C5 -84°; C4-C5-N6-O7 19°; C2-C3-C9-Cl10 179° | 1.17
3: O1-C2-C3-C4 -153°; C2-C3-C4-C5 -79°; C4-C5-N6-O7 -163°; C2-C3-C9-Cl10 -69° | 2.82
4: O1-C2-C3-C4 -156°; C2-C3-C4-C5 -145°; C4-C5-N6-O7 162°; C2-C3-C9-Cl10 -70° | 8.10
5: O1-C2-C3-C4 -163°; C2-C3-C4-C5 49°; C4-C5-N6-O7 4°; C2-C3-C9-Cl10 169° | 8.87

O=C[C@@H](/C=C\[N+](=O)[O-])[N+](=O)[O-]

1: O1-C2-C3-C4 14°; C2-C3-C4-C5 -74°; C4-C5-N6-O7 -4°; C2-C3-N9-O10 -111° | 0.00
2: O1-C2-C3-C4 44°; C2-C3-C4-C5 59°; C4-C5-N6-O7 -5°; C2-C3-N9-O10 45° | 6.20
3: O1-C2-C3-C4 -151°; C2-C3-C4-C5 55°; C4-C5-N6-O7 -28°; C2-C3-N9-O10 85° | 22.47